Vibrations of CO[C@@]12CC[C@@H](COC(=O)C3CCCCCC3)N[C@@H]1SCNC2, C17H30N2O3S (calculated, isolated molecules, harmonic):

Harmonic vibrations (cm^-1): 11, 25, 29, 37, 56, 73, 95, 128, 139, 151, 156, 183, 193, 215, 229, 243, 261, 279, 281, 302, 306, 339, 346, 355, 367, 383, 397, 400, 437, 476, 494, 496, 539, 551, 566, 584, 644, 683, 692, 730, 744, 760, 775, 800, 830, 834, 845, 848, 863, 872, 882, 920, 926, 947, 966, 976, 984, 992, 1016, 1021, 1030, 1039, 1042, 1047, 1078, 1095, 1108, 1118, 1135, 1139, 1151, 1155, 1156, 1170, 1185, 1188, 1190, 1209, 1219, 1226, 1236, 1240, 1253, 1260, 1282, 1296, 1301, 1302, 1318, 1319, 1334, 1336, 1348, 1357, 1365, 1368, 1371, 1376, 1384, 1390, 1396, 1399, 1400, 1403, 1407, 1428, 1471, 1472, 1476, 1483, 1488, 1492, 1493, 1493, 1497, 1499, 1511, 1511, 1512, 1513, 1516, 1523, 1787, 3006, 3006, 3014, 3017, 3022, 3026, 3028, 3038, 3039, 3041, 3047, 3050, 3054, 3056, 3061, 3062, 3068, 3068, 3072, 3075, 3084, 3092, 3095, 3098, 3100, 3103, 3130, 3136, 3510, 3531
Zero-point energy: 1236 kJ/mol
Entropy at 298.15 K (vibrations below 60 cm^-1 counted as 60): 653.1 J/(mol K)
Rotational constants (GHz): 0.413, 0.134, 0.119